A distorted molecule: calculated positions (pm) and forces (nN, ±0.014); atoms in the order of the SMILES, hydrogens last

**CCOCOCF**

Energy above the relaxed shape: 219 zJ

atom x y z Fx Fy Fz
C1 -17.3 241.9 75.0 8.564 -4.630 -1.838
C2 -36.8 83.3 88.0 -5.367 3.761 1.860
O3 -62.1 33.6 -41.7 0.780 -2.470 -0.281
C4 -97.8 -106.6 -39.3 6.388 3.030 0.331
O5 21.7 -185.9 -0.1 -2.477 0.762 1.250
C6 124.5 -191.9 -91.1 -5.213 5.627 -3.295
F7 68.4 -258.8 -201.1 1.890 -0.521 0.011
H8 10.1 289.1 169.1 -0.763 -0.051 0.010
H9 -85.3 292.9 14.2 -2.322 0.651 -0.669
H10 86.2 246.1 9.6 -3.618 0.395 2.363
H11 36.4 27.7 151.2 -0.428 0.930 -1.417
H12 -141.3 78.2 137.3 2.492 -0.630 0.050
H13 -167.9 -121.3 37.0 -1.624 -1.016 1.443
H14 -126.4 -125.5 -139.0 -0.744 -1.052 -1.405
H15 203.3 -243.7 -44.2 1.671 -0.900 0.025
H16 141.0 -81.3 -133.1 0.770 -3.887 1.563